**Electron affinities of radicals, computed (isolated molecules, 298.15 K, ±0.5 kcal/mol)**

radical: anion | electron affinity (kcal/mol)
C=NC(=O)[CH]C(C)C: C=NC(=O)[CH-]C(C)C | 47.2
CN=C([CH]C#N)CCCl: CN=C([CH-]C#N)CCCl | 61.8